Calculated electron affinities of radicals (gas phase, 298.15 K, machine-learned potential, ±0.5 kcal/mol):

| radical | anion | electron affinity (kcal/mol) |
| --- | --- | --- |
| CS(=O)[CH]OC(=O)O | CS(=O)[CH-]OC(=O)O | 47.9 |
| [CH2]S(=O)COC(=O)O | [CH2-]S(=O)COC(=O)O | 50.1 |
| C[Si](C)(C)COC([O])=O | C[Si](C)(C)COC(=O)[O-] | 84.4 |
| Cc1ccc(COC([O])=O)cc1 | Cc1ccc(COC(=O)[O-])cc1 | 86.7 |
| CS(=O)COC([O])=O | CS(=O)COC(=O)[O-] | 101.3 |